**Bond lengths and angles of COc1ccc([C@@H](C)CP(C)C)n1[C@](C)(S)CS, calculated (gas phase, atoms numbered as in the SMILES, hydrogens last)**

bond: length (Å)
C1-O2: 1.419
O2-C3: 1.355
C3:C4: 1.366
C4:C5: 1.421
C5:C6: 1.369
C6-C7: 1.505
C7-C8: 1.527
C7-C9: 1.539
C9-P10: 1.853
P10-C11: 1.840
P10-C12: 1.837
C6:N13: 1.415
N13-C14: 1.488
C14-C15: 1.531
C14-S16: 1.817
C14-C17: 1.541
C17-S18: 1.809
N13:C3: 1.388

angle: value (degrees)
C1-O2-C3: 113.5
O2-C3-C4: 130.0
O2-C3-N13: 119.3
C4-C3-N13: 110.8
C3-C4-C5: 105.7
C4-C5-C6: 109.4
C5-C6-C7: 124.4
C5-C6-N13: 107.4
C7-C6-N13: 127.0
C6-C7-C8: 110.7
C6-C7-C9: 111.2
C8-C7-C9: 110.5
C7-C9-P10: 115.3
C9-P10-C11: 97.1